**Proton affinities, computed (gas phase, 298.15 K, machine-learned potential, ±0.5 kcal/mol)**

Nc1nc(Cc2ccccc2)co1

ion formed: atom | proton affinity (kcal/mol)
- Nc1[nH+]c(Cc2ccccc2)co1: N | 226.8
- [NH3+]c1nc(Cc2ccccc2)co1: N | 196.8

C=CCCC(N)=S

- C=CCCC(N)=[SH+]: S | 216.1

CCC1CCCC(N(C)C)O1

- CCC1CCCC([NH+](C)C)O1: N | 231.4